# Calculated electron affinities of radicals (isolated molecules, 298.15 K, ±0.02 eV)

{"radical": "[NH]Nc1cccc(N)c1", "anion": "[NH-]Nc1cccc(N)c1", "electron_affinity_ev": 0.540}
{"radical": "C1CC2CNCCC2[N]1", "anion": "C1CC2CNCCC2[N-]1", "electron_affinity_ev": 0.867}
{"radical": "C1CC2NCCC2C[N]1", "anion": "C1CC2NCCC2C[N-]1", "electron_affinity_ev": 0.956}
{"radical": "N[N]c1cccc(N)c1", "anion": "N[N-]c1cccc(N)c1", "electron_affinity_ev": 1.134}
{"radical": "[NH]c1cccc(NN)c1", "anion": "[NH-]c1cccc(NN)c1", "electron_affinity_ev": 1.701}
{"radical": "COC(C)([NH])O", "anion": "COC(C)([NH-])O", "electron_affinity_ev": 1.741}
{"radical": "NC(=O)CC(=O)[C](O)S", "anion": "NC(=O)CC(=O)[C-](O)S", "electron_affinity_ev": 2.169}
{"radical": "[CH2]C(=O)OC=CN=[N+]=[N-]", "anion": "[CH2-]C(=O)OC=CN=[N+]=[N-]", "electron_affinity_ev": 2.349}
{"radical": "[CH2]S(=O)(=O)OCN(C)C", "anion": "[CH2-]S(=O)(=O)OCN(C)C", "electron_affinity_ev": 2.387}
{"radical": "COC(C)(N)[O]", "anion": "COC(C)(N)[O-]", "electron_affinity_ev": 2.526}
{"radical": "NC(=O)CC(=O)C(O)[S]", "anion": "NC(=O)CC(=O)C(O)[S-]", "electron_affinity_ev": 3.106}
{"radical": "NC(=O)[CH]C(=O)C(O)S", "anion": "NC(=O)[CH-]C(=O)C(O)S", "electron_affinity_ev": 3.137}
{"radical": "[C]#CC1COCO1", "anion": "[C-]#CC1COCO1", "electron_affinity_ev": 3.298}
{"radical": "[C]#CC[N+]#[C-]", "anion": "[C-]#CC[N+]#[C-]", "electron_affinity_ev": 3.531}
{"radical": "[NH]C(=O)CC(=O)C(O)S", "anion": "[NH-]C(=O)CC(=O)C(O)S", "electron_affinity_ev": 3.833}